Reaction enthalpies from bond strengths (computed, isolated molecules, 298.15 K, bond dissociation enthalpies in kcal/mol, machine-learned potential, ±0.5 kcal/mol)

OC(CS)CC(F)(F)F + Br → OC(Br)CS + CC(F)(F)F
Broken: C-C in OC(CS)CC(F)(F)F 87.7, Br-H in Br 87.2
Formed: C-Br in OC(Br)CS 69.2, C-H in CC(F)(F)F 106.1
ΔH = 174.9 - 175.3 = -0.4 kcal/mol

OC(CS)CCc1ccccc1 + C → CO + SCCCCc1ccccc1
Broken: O-C in OC(CS)CCc1ccccc1 97.1, C-H in C 104.7
Formed: O-C in CO 91.8, C-H in SCCCCc1ccccc1 97.8
ΔH = 201.8 - 189.6 = 12.2 kcal/mol

OC(CS)CS + [H][H] → S + CC(O)CS
Broken: S-C in OC(CS)CS 76.0, H-H in [H][H] 104.1
Formed: S-H in S 90.9, C-H in CC(O)CS 102.8
ΔH = 180.1 - 193.7 = -13.6 kcal/mol

OOCC(O)CCc1ccccc1 + ClCl → OOCC(O)CCl + ClCc1ccccc1
Broken: C-C in OOCC(O)CCc1ccccc1 79.0, Cl-Cl in ClCl 57.8
Formed: C-Cl in OOCC(O)CCl 84.6, C-Cl in ClCc1ccccc1 71.6
ΔH = 136.8 - 156.2 = -19.4 kcal/mol